# Calculated conformers (isolated molecules, atoms numbered as in the SMILES, hydrogens last, from a machine-learned potential, ±0.004 eV)

## CS[C@@H](C[C@@H](c1cccnc1)n1ncnn1)Sc1ccccc1

| conformer | shape | energy above the lowest (eV) |
| --- | --- | --- |
| 1 | C1-S2-C3-C4 171°; S2-C3-C4-C5 -172°; C3-C4-C5-C6 64°; C4-C5-C6-C7 65°; C4-C5-N12-N13 137° | 0.000 |
| 2 | C1-S2-C3-C4 161°; S2-C3-C4-C5 -74°; C3-C4-C5-C6 174°; C4-C5-C6-C7 -112°; C4-C5-N12-N13 134° | 0.042 |
| 3 | C1-S2-C3-C4 67°; S2-C3-C4-C5 -172°; C3-C4-C5-C6 66°; C4-C5-C6-C7 63°; C4-C5-N12-N13 -56° | 0.062 |
| 4 | C1-S2-C3-C4 -55°; S2-C3-C4-C5 -59°; C3-C4-C5-C6 176°; C4-C5-C6-C7 -114°; C4-C5-N12-N13 150° | 0.076 |
| 5 | C1-S2-C3-C4 -59°; S2-C3-C4-C5 -57°; C3-C4-C5-C6 176°; C4-C5-C6-C7 -118°; C4-C5-N12-N13 -47° | 0.080 |

## CS[C@@H](CCO)c1nnns1

| conformer | shape | energy above the lowest (eV) |
| --- | --- | --- |
| 1 | C1-S2-C3-C4 -59°; S2-C3-C4-C5 -173°; C3-C4-C5-O6 55°; C4-C5-O6-H20 -179°; S2-C3-C7-N8 -92° | 0.000 |
| 2 | C1-S2-C3-C4 173°; S2-C3-C4-C5 -171°; C3-C4-C5-O6 64°; C4-C5-O6-H20 -160°; S2-C3-C7-N8 147° | 0.002 |
| 3 | C1-S2-C3-C4 -61°; S2-C3-C4-C5 -60°; C3-C4-C5-O6 -58°; C4-C5-O6-H20 172°; S2-C3-C7-N8 -96° | 0.014 |
| 4 | C1-S2-C3-C4 -59°; S2-C3-C4-C5 -169°; C3-C4-C5-O6 57°; C4-C5-O6-H20 72°; S2-C3-C7-N8 -93° | 0.025 |
| 5 | C1-S2-C3-C4 172°; S2-C3-C4-C5 -68°; C3-C4-C5-O6 -60°; C4-C5-O6-H20 174°; S2-C3-C7-N8 110° | 0.028 |